# Conformers (computed, gas phase, atoms numbered as in the SMILES, hydrogens last, ±0.4 kJ/mol)

## C1CC[C@H]2N[C@@H]3CCCC[C@H]3[C@@H]2C1

conformer: shape | energy above the lowest (kJ/mol)
1: differs in other angles | 0.0
2: differs in other angles | 22.9

## C1CC[C@H]2N[C@@H]3CCCC[C@@H]3[C@H]2C1

1: differs in other angles | 0.0
2: differs in other angles | 0.5
3: differs in other angles | 4.5
4: differs in other angles | 7.2
5: differs in other angles | 16.9

## C1CC[C@H]2N[C@H]3CCCN[C@H]3[C@H]2C1

1: differs in other angles | 0.0
2: differs in other angles | 14.7
3: differs in other angles | 15.7
4: differs in other angles | 18.0